Computed heats of reaction (isolated molecules, 298.15 K, machine-learned potential, ±0.9 kcal/mol)

{"reaction": "C#CC(C=C)OCC=Cc1ccc(Cl)cc1 + bromine, BrBr ⇌ C#CC(C=C)OCC(Br)C(Br)c1ccc(Cl)cc1", "type": "addition of bromine to the C=C bond", "heat_of_reaction_kcal_per_mol": -26.3, "delta_g_kcal_per_mol": -13.9}
{"reaction": "C#CC(C=C)OCC=Cc1ccc(Cl)cc1 + 1,3-butadiene, C=CC=C ⇌ C#CC(C=C)OCC1CC=CCC1c1ccc(Cl)cc1", "type": "Diels-Alder reaction with 1,3-butadiene", "heat_of_reaction_kcal_per_mol": -39.8, "delta_g_kcal_per_mol": -24.3}
{"reaction": "C#CC(C=C)OCC=Cc1ccc(Cl)cc1 + chlorine, ClCl ⇌ C#CC(C=C)OC(Cl)C=Cc1ccc(Cl)cc1 + hydrogen chloride, Cl", "type": "chlorination of a saturated carbon", "heat_of_reaction_kcal_per_mol": -33.5, "delta_g_kcal_per_mol": -32.8}
{"reaction": "C#CC(C=C)OCC=Cc1ccc(Cl)cc1 + hydrogen, [H][H] ⇌ C#CC(CC)OCC=Cc1ccc(Cl)cc1", "type": "hydrogenation of the C=C bond", "heat_of_reaction_kcal_per_mol": -32.7, "delta_g_kcal_per_mol": -24.0}
{"reaction": "C#CC(C=C)OCC=Cc1ccc(Cl)cc1 + chlorine, ClCl ⇌ C#CC(Cl)(C=C)OCC=Cc1ccc(Cl)cc1 + hydrogen chloride, Cl", "type": "chlorination of a saturated carbon", "heat_of_reaction_kcal_per_mol": -30.3, "delta_g_kcal_per_mol": -29.6}
{"reaction": "C#CC(C=C)OCC=Cc1ccc(Cl)cc1 + hydrogen bromide, Br ⇌ C#CC(OCC=Cc1ccc(Cl)cc1)C(C)Br", "type": "addition of hydrogen bromide to the C=C bond", "heat_of_reaction_kcal_per_mol": -19.7, "delta_g_kcal_per_mol": -8.7}
{"reaction": "C#CC(C=C)OCC=Cc1ccc(Cl)cc1 + hydrogen chloride, Cl ⇌ C#CC(C=C)OCC(Cl)Cc1ccc(Cl)cc1", "type": "addition of hydrogen chloride to the C=C bond", "heat_of_reaction_kcal_per_mol": -14.4, "delta_g_kcal_per_mol": -3.2}
{"reaction": "C#CC(C=C)OCC=Cc1ccc(Cl)cc1 + chlorine, ClCl ⇌ C#CC(C=C)OCC=Cc1ccc(Cl)c(Cl)c1 + hydrogen chloride, Cl", "type": "chlorination of the aromatic ring", "heat_of_reaction_kcal_per_mol": -26.6, "delta_g_kcal_per_mol": -25.6}
{"reaction": "C#CC=CCOC(C=C)c1ccncc1 + 1,3-butadiene, C=CC=C ⇌ C#CC1CC=CCC1COC(C=C)c1ccncc1", "type": "Diels-Alder reaction with 1,3-butadiene", "heat_of_reaction_kcal_per_mol": -38.8, "delta_g_kcal_per_mol": -23.9}
{"reaction": "C#CC=CCOC(C=C)c1ccncc1 + hydrogen bromide, Br ⇌ C#CC=CCOC(c1ccncc1)C(C)Br", "type": "addition of hydrogen bromide to the C=C bond", "heat_of_reaction_kcal_per_mol": -19.9, "delta_g_kcal_per_mol": -8.6}
{"reaction": "C#CC=CCOC(C=C)c1ccncc1 + bromine, BrBr ⇌ C#CC=CCOC(c1ccncc1)C(Br)CBr", "type": "addition of bromine to the C=C bond", "heat_of_reaction_kcal_per_mol": -29.9, "delta_g_kcal_per_mol": -17.9}
{"reaction": "C#CC=CCOC(C=C)c1ccncc1 + hydrogen bromide, Br ⇌ C#CC(Br)CCOC(C=C)c1ccncc1", "type": "addition of hydrogen bromide to the C=C bond", "heat_of_reaction_kcal_per_mol": -12.7, "delta_g_kcal_per_mol": -2.0}
{"reaction": "C#CC=CCOC(C=C)c1ccncc1 + bromine, BrBr ⇌ C#CC(Br)C(Br)COC(C=C)c1ccncc1", "type": "addition of bromine to the C=C bond", "heat_of_reaction_kcal_per_mol": -22.8, "delta_g_kcal_per_mol": -11.1}
{"reaction": "C#CC=CCOC(C=C)c1ccncc1 + 1,3-butadiene, C=CC=C ⇌ C#CC=CCOC(c1ccncc1)C1CC=CCC1", "type": "Diels-Alder reaction with 1,3-butadiene", "heat_of_reaction_kcal_per_mol": -41.5, "delta_g_kcal_per_mol": -26.4}
{"reaction": "C#CC=CCOC(C=C)c1ccncc1 + chlorine, ClCl ⇌ C#CC=CC(Cl)OC(C=C)c1ccncc1 + hydrogen chloride, Cl", "type": "chlorination of a saturated carbon", "heat_of_reaction_kcal_per_mol": -32.4, "delta_g_kcal_per_mol": -32.2}
{"reaction": "C#CC=CCOC(C=C)c1ccncc1 + hydrogen, [H][H] ⇌ C=CC=CCOC(C=C)c1ccncc1", "type": "hydrogenation of the C#C bond to C=C", "heat_of_reaction_kcal_per_mol": -42.1, "delta_g_kcal_per_mol": -33.4}
{"reaction": "C#CCC(C=C)OCC=CC1CC1 + chlorine, ClCl ⇌ C#CC(Cl)C(C=C)OCC=CC1CC1 + hydrogen chloride, Cl", "type": "chlorination of a saturated carbon", "heat_of_reaction_kcal_per_mol": -25.5, "delta_g_kcal_per_mol": -24.7}
{"reaction": "C#CCC(C=C)OCC=CC1CC1 + hydrogen bromide, Br ⇌ C#CCC(C=C)OCCC(Br)C1CC1", "type": "addition of hydrogen bromide to the C=C bond", "heat_of_reaction_kcal_per_mol": -19.5, "delta_g_kcal_per_mol": -7.9}
{"reaction": "C#CCC(C=C)OCC=CC1CC1 + hydrogen chloride, Cl ⇌ C#CCC(OCC=CC1CC1)C(C)Cl", "type": "addition of hydrogen chloride to the C=C bond", "heat_of_reaction_kcal_per_mol": -16.4, "delta_g_kcal_per_mol": -5.3}
{"reaction": "C#CCC(C=C)OCC=CC1CC1 + bromine, BrBr ⇌ C#CCC(C=C)OCC(Br)C(Br)C1CC1", "type": "addition of bromine to the C=C bond", "heat_of_reaction_kcal_per_mol": -28.6, "delta_g_kcal_per_mol": -16.5}
{"reaction": "C#CCC(C=C)OCC=CC1CC1 + methane, C ⇌ C#CCCOCC=CC1CC1 + propene, C=CC", "type": "exchange of groups with methane", "heat_of_reaction_kcal_per_mol": 5.5, "delta_g_kcal_per_mol": 2.8}
{"reaction": "C#CCC(C=C)OCC=CC1CC1 + 1,3-butadiene, C=CC=C ⇌ C#CCC(C=C)OCC1CC=CCC1C1CC1", "type": "Diels-Alder reaction with 1,3-butadiene", "heat_of_reaction_kcal_per_mol": -39.9, "delta_g_kcal_per_mol": -24.2}
{"reaction": "C#CCC(C=C)OCC=CC1CC1 + hydrogen, [H][H] ⇌ C=CCC(C=C)OCC=CC1CC1", "type": "hydrogenation of the C#C bond to C=C", "heat_of_reaction_kcal_per_mol": -39.9, "delta_g_kcal_per_mol": -31.0}
{"reaction": "C#CCC(C=C)OCC=CC1CC1 + hydrogen bromide, Br ⇌ C#CCC(CCBr)OCC=CC1CC1", "type": "addition of hydrogen bromide to the C=C bond", "heat_of_reaction_kcal_per_mol": -16.5, "delta_g_kcal_per_mol": -4.9}